Conformers (calculated, gas phase, atoms numbered as in the SMILES, hydrogens last, ±0.4 kJ/mol):

CO[C@@](O)(CC1CC1)C(C)=O

| conformer | shape | ΔE (kJ/mol) |
| --- | --- | --- |
| 1 | C1-O2-C3-O4 53°; O2-C3-O4-H15 -118°; O2-C3-C5-C6 177°; C3-C5-C6-C7 -161°; O2-C3-C9-C10 -50°; hydrogen bond O4-H···O11 1.96 Å | 0.00 |
| 2 | C1-O2-C3-O4 -58°; O2-C3-O4-H15 -104°; O2-C3-C5-C6 170°; C3-C5-C6-C7 -91°; O2-C3-C9-C10 -53°; hydrogen bond O4-H···O11 1.98 Å | 3.91 |
| 3 | C1-O2-C3-O4 53°; O2-C3-O4-H15 -112°; O2-C3-C5-C6 -65°; C3-C5-C6-C7 -86°; O2-C3-C9-C10 -60°; hydrogen bond O4-H···O11 1.95 Å | 5.46 |
| 4 | C1-O2-C3-O4 56°; O2-C3-O4-H15 -124°; O2-C3-C5-C6 54°; C3-C5-C6-C7 170°; O2-C3-C9-C10 -48°; hydrogen bond O4-H···O11 1.94 Å | 7.69 |

CO/C(Cc1ccc(F)cc1)=N/CC1CC1

| conformer | shape | ΔE (kJ/mol) |
| --- | --- | --- |
| 1 | C1-O2-C3-C4 -177°; O2-C3-C4-C5 105°; C3-C4-C5-C6 125°; C3-N12-C13-C14 103°; N12-C13-C14-C15 151° | 0.00 |
| 2 | C1-O2-C3-C4 176°; O2-C3-C4-C5 -93°; C3-C4-C5-C6 68°; C3-N12-C13-C14 169°; N12-C13-C14-C15 36° | 1.44 |
| 3 | C1-O2-C3-C4 -179°; O2-C3-C4-C5 104°; C3-C4-C5-C6 125°; C3-N12-C13-C14 -170°; N12-C13-C14-C15 -35° | 1.53 |
| 4 | C1-O2-C3-C4 -177°; O2-C3-C4-C5 91°; C3-C4-C5-C6 117°; C3-N12-C13-C14 -116°; N12-C13-C14-C15 88° | 2.62 |
| 5 | C1-O2-C3-C4 -178°; O2-C3-C4-C5 101°; C3-C4-C5-C6 -53°; C3-N12-C13-C14 -173°; N12-C13-C14-C15 -83° | 3.35 |

CO/C(Cc1ccc(F)cc1)=N\CC1CC1

| conformer | shape | ΔE (kJ/mol) |
| --- | --- | --- |
| 1 | C1-O2-C3-C4 11°; O2-C3-C4-C5 71°; C3-C4-C5-C6 39°; C3-N12-C13-C14 177°; N12-C13-C14-C15 36° | 0.00 |
| 2 | C1-O2-C3-C4 16°; O2-C3-C4-C5 72°; C3-C4-C5-C6 39°; C3-N12-C13-C14 -80°; N12-C13-C14-C15 -77° | 0.65 |
| 3 | C1-O2-C3-C4 11°; O2-C3-C4-C5 72°; C3-C4-C5-C6 -138°; C3-N12-C13-C14 177°; N12-C13-C14-C15 -86° | 2.34 |
| 4 | C1-O2-C3-C4 10°; O2-C3-C4-C5 73°; C3-C4-C5-C6 -140°; C3-N12-C13-C14 102°; N12-C13-C14-C15 -157° | 2.67 |

C=C[C@@H](CC(=O)O)N/C=C\P(C)C

| conformer | shape | ΔE (kJ/mol) |
| --- | --- | --- |
| 1 | C1-C2-C3-C4 113°; C2-C3-C4-C5 -175°; C3-C4-C5-O6 2°; C4-C5-O7-H20 180°; C2-C3-N8-C9 55° | 0.00 |
| 2 | C1-C2-C3-C4 -2°; C2-C3-C4-C5 -169°; C3-C4-C5-O6 44°; C4-C5-O7-H20 -179°; C2-C3-N8-C9 158° | 1.21 |
| 3 | C1-C2-C3-C4 107°; C2-C3-C4-C5 64°; C3-C4-C5-O6 2°; C4-C5-O7-H20 -179°; C2-C3-N8-C9 161° | 3.10 |
| 4 | C1-C2-C3-C4 119°; C2-C3-C4-C5 -58°; C3-C4-C5-O6 124°; C4-C5-O7-H20 180°; C2-C3-N8-C9 67° | 3.38 |

CC(=O)[C@@H]1CCC[C@@H]1C

| conformer | shape | ΔE (kJ/mol) |
| --- | --- | --- |
| 1 | C1-C2-C4-C5 -171° | 0.00 |
| 2 | C1-C2-C4-C5 -144° | 0.27 |
| 3 | C1-C2-C4-C5 -40° | 5.68 |
| 4 | C1-C2-C4-C5 41° | 7.15 |
| 5 | C1-C2-C4-C5 19° | 7.84 |

CC(=O)[C@@H]1CCC[C@H]1C

| conformer | shape | ΔE (kJ/mol) |
| --- | --- | --- |
| 1 | C1-C2-C4-C5 -73° | 0.00 |
| 2 | C1-C2-C4-C5 -170° | 0.08 |
| 3 | C1-C2-C4-C5 -161° | 1.83 |
| 4 | C1-C2-C4-C5 58° | 3.82 |
| 5 | C1-C2-C4-C5 75° | 7.19 |